## Enthalpies of homolysis of O=C(O)CC=C(Oc1ccccc1)C1CC1 (computed, isolated molecules, 298.15 K, machine-learned potential, ±0.6 kcal/mol)

{"bond": "C-O", "radicals_formed": "O=[C]CC=C(Oc1ccccc1)C1CC1 + [OH] (hydroxyl radical)", "enthalpy_of_homolysis_kcal_per_mol": 109.4}
{"bond": "C-C", "radicals_formed": "O=[C]O + [CH2]C=C(Oc1ccccc1)C1CC1", "enthalpy_of_homolysis_kcal_per_mol": 78.1}
{"bond": "C-C", "radicals_formed": "[CH2]C(=O)O + [CH]=C(Oc1ccccc1)C1CC1", "enthalpy_of_homolysis_kcal_per_mol": 100.3}
{"bond": "C-O", "radicals_formed": "O=C(O)CC=[C]C1CC1 + [O]c1ccccc1 (phenoxy radical)", "enthalpy_of_homolysis_kcal_per_mol": 78.6}
{"bond": "C-O", "radicals_formed": "[O]C(=CCC(=O)O)C1CC1 + [c]1ccccc1 (phenyl radical)", "enthalpy_of_homolysis_kcal_per_mol": 73.1}
{"bond": "C-C", "radicals_formed": "O=C(O)CC=[C]Oc1ccccc1 + [CH]1CC1", "enthalpy_of_homolysis_kcal_per_mol": 111.2}
{"bond": "O-H", "radicals_formed": "[O]C(=O)CC=C(Oc1ccccc1)C1CC1 + [H] (hydrogen atom)", "enthalpy_of_homolysis_kcal_per_mol": 109.7}
{"bond": "C-H", "radicals_formed": "O=C(O)[CH]C=C(Oc1ccccc1)C1CC1 + [H] (hydrogen atom)", "enthalpy_of_homolysis_kcal_per_mol": 79.3}
{"bond": "C-H", "radicals_formed": "O=C(O)C[C]=C(Oc1ccccc1)C1CC1 + [H] (hydrogen atom)", "enthalpy_of_homolysis_kcal_per_mol": 113.4}
{"bond": "C-H", "radicals_formed": "O=C(O)CC=C(Oc1[c]cccc1)C1CC1 + [H] (hydrogen atom)", "enthalpy_of_homolysis_kcal_per_mol": 114.7}
{"bond": "C-H", "radicals_formed": "O=C(O)CC=C(Oc1c[c]ccc1)C1CC1 + [H] (hydrogen atom)", "enthalpy_of_homolysis_kcal_per_mol": 112.7}
{"bond": "C-H", "radicals_formed": "O=C(O)CC=C(Oc1cc[c]cc1)C1CC1 + [H] (hydrogen atom)", "enthalpy_of_homolysis_kcal_per_mol": 113.7}
{"bond": "C-H", "radicals_formed": "O=C(O)CC=C(Oc1ccccc1)[C]1CC1 + [H] (hydrogen atom)", "enthalpy_of_homolysis_kcal_per_mol": 97.6}
{"bond": "C-H", "radicals_formed": "O=C(O)CC=C(Oc1ccccc1)C1[CH]C1 + [H] (hydrogen atom)", "enthalpy_of_homolysis_kcal_per_mol": 109.7}